# Bonds broken and formed (computed, gas phase, 298.15 K, bond dissociation enthalpies in kcal/mol, from a machine-learned potential, ±0.7 kcal/mol)

c1ccc(Cc2nc(-c3ccccc3)co2)cc1 + bromine, BrBr -> BrCc1ccccc1 + Brc1nc(-c2ccccc2)co1
Broken: C-C in c1ccc(Cc2nc(-c3ccccc3)co2)cc1 100.4, Br-Br in bromine, BrBr 46.0
Formed: C-Br in BrCc1ccccc1 58.5, C-Br in Brc1nc(-c2ccccc2)co1 84.2
ΔH = 146.4 - 142.7 = 3.7 kcal/mol